# Bond lengths and angles, calculated (isolated molecules, atoms numbered as in the SMILES, hydrogens last)

## CC(=O)OCC(=O)C(=O)CO

bond: length (Å)
C1-C2: 1.495
C2=O3: 1.202
C2-O4: 1.356
O4-C5: 1.413
C5-C6: 1.513
C6=O7: 1.205
C6-C8: 1.526
C8=O9: 1.212
C8-C10: 1.502
C10-O11: 1.398

angle: value (degrees)
C1-C2-O3: 126.5
C1-C2-O4: 110.9
O3-C2-O4: 122.6
C2-O4-C5: 114.0
O4-C5-C6: 111.0
C5-C6-O7: 124.2
C5-C6-C8: 115.4
O7-C6-C8: 120.3
C6-C8-O9: 120.3
C6-C8-C10: 117.7
O9-C8-C10: 122.1
C8-C10-O11: 111.2

## NC(=O)n1nnc([N+](=O)[O-])c1OC/N=C/c1ccccc1

bond: length (Å)
N1-C2: 1.341
C2=O3: 1.203
C2-N4: 1.441
N4:N5: 1.369
N5:N6: 1.284
N6:C7: 1.354
C7-N8: 1.434
N8=O9: 1.215
N8-O10: 1.229
C7:C11: 1.384
C11-O12: 1.309
O12-C13: 1.468
C13-N14: 1.415
N14=C15: 1.274
C15-C16: 1.468
C16:C17: 1.397
C17:C18: 1.386
C18:C19: 1.395
C19:C20: 1.389
C20:C21: 1.391
C11:N4: 1.365
C21:C16: 1.394

angle: value (degrees)
N1-C2-O3: 127.2
N1-C2-N4: 111.5
O3-C2-N4: 121.3
C2-N4-N5: 119.9
C2-N4-C11: 129.6
N5-N4-C11: 110.5
N4-N5-N6: 108.2
N5-N6-C7: 108.6
N6-C7-N8: 120.9
N6-C7-C11: 110.3
N8-C7-C11: 128.6
C7-N8-O9: 118.1
C7-N8-O10: 116.1
O9-N8-O10: 125.8

## NC(=O)n1nnc([N+](=O)[O-])c1OC/N=C\c1ccccc1

bond: length (Å)
N1-C2: 1.344
C2=O3: 1.199
C2-N4: 1.446
N4:N5: 1.362
N5:N6: 1.290
N6:C7: 1.352
C7-N8: 1.434
N8=O9: 1.229
N8-O10: 1.216
C7:C11: 1.379
C11-O12: 1.321
O12-C13: 1.443
C13-N14: 1.429
N14=C15: 1.274
C15-C16: 1.476
C16:C17: 1.398
C17:C18: 1.387
C18:C19: 1.391
C19:C20: 1.390
C20:C21: 1.390
C11:N4: 1.359
C21:C16: 1.397

angle: value (degrees)
N1-C2-O3: 127.5
N1-C2-N4: 111.1
O3-C2-N4: 121.4
C2-N4-N5: 120.4
C2-N4-C11: 129.0
N5-N4-C11: 110.5
N4-N5-N6: 108.3
N5-N6-C7: 108.1
N6-C7-N8: 121.6
N6-C7-C11: 110.5
N8-C7-C11: 127.9
C7-N8-O9: 116.1
C7-N8-O10: 118.2
O9-N8-O10: 125.7